A relaxed molecule: calculated positions (Å); atoms in the order of the SMILES, hydrogens last

## CC(=O)CCOCc1ccc(F)cc1

atom x y z
C1 -3.282 1.809 0.606
C2 -1.816 2.003 0.344
O3 -1.000 2.068 1.236
C4 -1.379 2.091 -1.109
C5 -0.357 1.013 -1.393
O6 -0.997 -0.228 -1.152
C7 -0.127 -1.333 -1.288
C8 0.936 -1.397 -0.217
C9 2.207 -1.880 -0.513
C10 3.183 -1.980 0.473
C11 2.863 -1.575 1.754
F12 3.801 -1.658 2.713
C13 1.615 -1.074 2.082
C14 0.651 -0.993 1.086
H15 -3.476 1.770 1.674
H16 -3.851 2.620 0.150
H17 -3.602 0.883 0.128
H18 -2.230 1.987 -1.781
H19 -0.926 3.071 -1.267
H20 -0.010 1.060 -2.430
H21 0.502 1.136 -0.727
H22 -0.768 -2.211 -1.236
H23 0.349 -1.321 -2.276
H24 2.445 -2.178 -1.526
H25 4.175 -2.350 0.259
H26 1.415 -0.750 3.092
H27 -0.323 -0.585 1.318